Bond lengths and angles, calculated (gas phase, atoms numbered as in the SMILES, hydrogens last)

CN(/C=C/OC(F)(F)F)CCCl

| bond | length (Å) |
| --- | --- |
| C1-N2 | 1.446 |
| N2-C3 | 1.378 |
| C3=C4 | 1.337 |
| C4-O5 | 1.402 |
| O5-C6 | 1.344 |
| C6-F7 | 1.333 |
| C6-F8 | 1.320 |
| C6-F9 | 1.337 |
| N2-C10 | 1.450 |
| C10-C11 | 1.521 |
| C11-Cl12 | 1.782 |
| C1-H13 | 1.097 |
| C1-H14 | 1.090 |
| C1-H15 | 1.087 |
| C3-H16 | 1.082 |
| C4-H17 | 1.078 |
| C10-H18 | 1.090 |
| C10-H19 | 1.090 |
| C11-H20 | 1.086 |
| C11-H21 | 1.087 |

| angle | value (degrees) |
| --- | --- |
| C1-N2-C3 | 117.0 |
| C1-N2-C10 | 116.9 |
| C3-N2-C10 | 116.5 |
| N2-C3-C4 | 126.0 |
| C3-C4-O5 | 117.9 |
| C4-O5-C6 | 114.9 |
| O5-C6-F7 | 112.6 |
| O5-C6-F8 | 108.0 |
| O5-C6-F9 | 112.4 |
| F7-C6-F8 | 108.4 |
| F7-C6-F9 | 106.8 |
| F8-C6-F9 | 108.4 |
| N2-C10-C11 | 112.8 |
| C10-C11-Cl12 | 109.9 |

CN(/C=C\OC(F)(F)F)CCCl

| bond | length (Å) |
| --- | --- |
| C1-N2 | 1.453 |
| N2-C3 | 1.374 |
| C3=C4 | 1.338 |
| C4-O5 | 1.403 |
| O5-C6 | 1.342 |
| C6-F7 | 1.321 |
| C6-F8 | 1.337 |
| C6-F9 | 1.334 |
| N2-C10 | 1.449 |
| C10-C11 | 1.522 |
| C11-Cl12 | 1.783 |
| C1-H13 | 1.093 |
| C1-H14 | 1.085 |
| C1-H15 | 1.088 |
| C3-H16 | 1.083 |
| C4-H17 | 1.077 |
| C10-H18 | 1.090 |
| C10-H19 | 1.090 |
| C11-H20 | 1.086 |
| C11-H21 | 1.087 |

| angle | value (degrees) |
| --- | --- |
| C1-N2-C3 | 121.0 |
| C1-N2-C10 | 116.2 |
| C3-N2-C10 | 115.9 |
| N2-C3-C4 | 131.5 |
| C3-C4-O5 | 123.1 |
| C4-O5-C6 | 114.6 |
| O5-C6-F7 | 108.0 |
| O5-C6-F8 | 112.4 |
| O5-C6-F9 | 112.7 |
| F7-C6-F8 | 108.2 |
| F7-C6-F9 | 108.5 |
| F8-C6-F9 | 106.9 |
| N2-C10-C11 | 112.5 |
| C10-C11-Cl12 | 109.8 |

CN(/C=C\OC(F)(F)F)CCc1ccccc1

| bond | length (Å) |
| --- | --- |
| C1-N2 | 1.450 |
| N2-C3 | 1.371 |
| C3=C4 | 1.339 |
| C4-O5 | 1.407 |
| O5-C6 | 1.339 |
| C6-F7 | 1.336 |
| C6-F8 | 1.338 |
| C6-F9 | 1.323 |
| N2-C10 | 1.451 |
| C10-C11 | 1.535 |
| C11-C12 | 1.503 |
| C12:C13 | 1.392 |
| C13:C14 | 1.391 |
| C14:C15 | 1.389 |
| C15:C16 | 1.392 |
| C16:C17 | 1.389 |
| C17:C12 | 1.396 |
| C1-H18 | 1.094 |
| C1-H19 | 1.089 |
| C1-H20 | 1.085 |
| C3-H21 | 1.082 |
| C4-H22 | 1.077 |
| C10-H23 | 1.091 |
| C10-H24 | 1.092 |
| C11-H25 | 1.092 |
| C11-H26 | 1.091 |
| C13-H27 | 1.082 |
| C14-H28 | 1.081 |
| C15-H29 | 1.081 |
| C16-H30 | 1.081 |
| C17-H31 | 1.084 |

| angle | value (degrees) |
| --- | --- |
| C1-N2-C3 | 120.9 |
| C1-N2-C10 | 115.9 |
| C3-N2-C10 | 117.5 |
| N2-C3-C4 | 131.7 |
| C3-C4-O5 | 123.3 |
| C4-O5-C6 | 114.9 |
| O5-C6-F7 | 112.8 |
| O5-C6-F8 | 112.7 |
| O5-C6-F9 | 108.1 |
| F7-C6-F8 | 106.7 |
| F7-C6-F9 | 108.3 |
| F8-C6-F9 | 108.0 |
| N2-C10-C11 | 114.9 |
| C10-C11-C12 | 112.2 |

CN(/C=C/OC(F)(F)F)COc1ccccc1

| bond | length (Å) |
| --- | --- |
| C1-N2 | 1.449 |
| N2-C3 | 1.385 |
| C3=C4 | 1.334 |
| C4-O5 | 1.401 |
| O5-C6 | 1.343 |
| C6-F7 | 1.334 |
| C6-F8 | 1.320 |
| C6-F9 | 1.337 |
| N2-C10 | 1.418 |
| C10-O11 | 1.426 |
| O11-C12 | 1.363 |
| C12:C13 | 1.392 |
| C13:C14 | 1.395 |
| C14:C15 | 1.385 |
| C15:C16 | 1.394 |
| C16:C17 | 1.384 |
| C17:C12 | 1.396 |
| C1-H18 | 1.094 |
| C1-H19 | 1.089 |
| C1-H20 | 1.087 |
| C3-H21 | 1.082 |
| C4-H22 | 1.077 |
| C10-H23 | 1.092 |
| C10-H24 | 1.092 |
| C13-H25 | 1.079 |
| C14-H26 | 1.081 |
| C15-H27 | 1.080 |
| C16-H28 | 1.081 |
| C17-H29 | 1.080 |

| angle | value (degrees) |
| --- | --- |
| C1-N2-C3 | 117.0 |
| C1-N2-C10 | 116.1 |
| C3-N2-C10 | 116.0 |
| N2-C3-C4 | 125.6 |
| C3-C4-O5 | 117.9 |
| C4-O5-C6 | 114.9 |
| O5-C6-F7 | 112.7 |
| O5-C6-F8 | 108.0 |
| O5-C6-F9 | 112.4 |
| F7-C6-F8 | 108.4 |
| F7-C6-F9 | 106.8 |
| F8-C6-F9 | 108.4 |
| N2-C10-O11 | 109.5 |
| C10-O11-C12 | 117.2 |

CN(/C=C\OC(F)(F)F)CP(C)C

| bond | length (Å) |
| --- | --- |
| C1-N2 | 1.452 |
| N2-C3 | 1.370 |
| C3=C4 | 1.340 |
| C4-O5 | 1.403 |
| O5-C6 | 1.341 |
| C6-F7 | 1.336 |
| C6-F8 | 1.322 |
| C6-F9 | 1.336 |
| N2-C10 | 1.450 |
| C10-P11 | 1.865 |
| P11-C12 | 1.836 |
| P11-C13 | 1.837 |
| C1-H14 | 1.088 |
| C1-H15 | 1.086 |
| C1-H16 | 1.092 |
| C3-H17 | 1.083 |
| C4-H18 | 1.077 |
| C10-H19 | 1.093 |
| C10-H20 | 1.094 |
| C12-H21 | 1.092 |
| C12-H22 | 1.090 |
| C12-H23 | 1.089 |
| C13-H24 | 1.089 |
| C13-H25 | 1.089 |
| C13-H26 | 1.092 |

| angle | value (degrees) |
| --- | --- |
| C1-N2-C3 | 121.2 |
| C1-N2-C10 | 116.0 |
| C3-N2-C10 | 117.2 |
| N2-C3-C4 | 131.8 |
| C3-C4-O5 | 123.3 |
| C4-O5-C6 | 114.9 |
| O5-C6-F7 | 112.6 |
| O5-C6-F8 | 108.1 |
| O5-C6-F9 | 112.7 |
| F7-C6-F8 | 108.2 |
| F7-C6-F9 | 106.8 |
| F8-C6-F9 | 108.4 |
| N2-C10-P11 | 114.8 |
| C10-P11-C12 | 99.0 |

CN(/C=C/OC(F)(F)F)C[S@](C)=O

| bond | length (Å) |
| --- | --- |
| C1-N2 | 1.450 |
| N2-C3 | 1.372 |
| C3=C4 | 1.338 |
| C4-O5 | 1.404 |
| O5-C6 | 1.344 |
| C6-F7 | 1.338 |
| C6-F8 | 1.335 |
| C6-F9 | 1.320 |
| N2-C10 | 1.424 |
| C10-S11 | 1.844 |
| S11-C12 | 1.793 |
| S11=O13 | 1.485 |
| C1-H14 | 1.085 |
| C1-H15 | 1.091 |
| C1-H16 | 1.092 |
| C3-H17 | 1.082 |
| C4-H18 | 1.077 |
| C10-H19 | 1.091 |
| C10-H20 | 1.090 |
| C12-H21 | 1.087 |
| C12-H22 | 1.089 |
| C12-H23 | 1.088 |

| angle | value (degrees) |
| --- | --- |
| C1-N2-C3 | 118.3 |
| C1-N2-C10 | 119.4 |
| C3-N2-C10 | 119.3 |
| N2-C3-C4 | 125.7 |
| C3-C4-O5 | 117.6 |
| C4-O5-C6 | 114.4 |
| O5-C6-F7 | 112.5 |
| O5-C6-F8 | 112.6 |
| O5-C6-F9 | 108.1 |
| F7-C6-F8 | 106.8 |
| F7-C6-F9 | 108.2 |
| F8-C6-F9 | 108.5 |
| N2-C10-S11 | 116.6 |
| C10-S11-C12 | 97.6 |